Conformers (calculated, gas phase, atoms numbered as in the SMILES, hydrogens last, machine-learned potential, ±0.004 eV)

CC(C)CC(O)(O)c1cccs1

{"conformer": "1", "shape": "C1-C2-C4-C5 -68°; C2-C4-C5-O6 68°; C4-C5-O6-H22 50°; C4-C5-O7-H23 178°; C4-C5-C8-C9 -75°", "energy_above_the_lowest_ev": 0.000}
{"conformer": "2", "shape": "C1-C2-C4-C5 -91°; C2-C4-C5-O6 179°; C4-C5-O6-H22 -178°; C4-C5-O7-H23 -54°; C4-C5-C8-C9 -101°", "energy_above_the_lowest_ev": 0.011}
{"conformer": "3", "shape": "C1-C2-C4-C5 -68°; C2-C4-C5-O6 70°; C4-C5-O6-H22 175°; C4-C5-O7-H23 -51°; C4-C5-C8-C9 -80°", "energy_above_the_lowest_ev": 0.027}
{"conformer": "4", "shape": "C1-C2-C4-C5 -66°; C2-C4-C5-O6 -51°; C4-C5-O6-H22 51°; C4-C5-O7-H23 176°; C4-C5-C8-C9 -84°", "energy_above_the_lowest_ev": 0.044}
{"conformer": "5", "shape": "C1-C2-C4-C5 -172°; C2-C4-C5-O6 -71°; C4-C5-O6-H22 -174°; C4-C5-O7-H23 -53°; C4-C5-C8-C9 -104°", "energy_above_the_lowest_ev": 0.058}

C1CS[C@]23CCN[C@H]2CCC[C@H]3C1

{"conformer": "1", "shape": "C5 on C4 axial; C8 on C4 equatorial; C11 on C12 equatorial; S3 on C4 equatorial; C5 on C4 axial; N7 on C8 equatorial; C13 on C12 equatorial", "energy_above_the_lowest_ev": 0.000}
{"conformer": "2", "shape": "C5 on C4 axial; C8 on C4 equatorial; C11 on C12 equatorial; S3 on C4 equatorial; C5 on C4 axial; N7 on C8 equatorial; C13 on C12 equatorial", "energy_above_the_lowest_ev": 0.107}
{"conformer": "3", "shape": "differs in other angles", "energy_above_the_lowest_ev": 0.158}
{"conformer": "4", "shape": "differs in other angles", "energy_above_the_lowest_ev": 0.258}

C1CS[C@]23CCN[C@@H]2CCC[C@H]3C1

{"conformer": "1", "shape": "differs in other angles", "energy_above_the_lowest_ev": 0.000}
{"conformer": "2", "shape": "differs in other angles", "energy_above_the_lowest_ev": 0.070}
{"conformer": "3", "shape": "differs in other angles", "energy_above_the_lowest_ev": 0.130}

C1CS[C@]23CCN[C@@H]2CCC[C@@H]3C1

{"conformer": "1", "shape": "C5 on C4 axial; C8 on C4 equatorial; C11 on C12 axial; S3 on C4 axial; C5 on C4 equatorial; N7 on C8 equatorial; C13 on C12 equatorial", "energy_above_the_lowest_ev": 0.000}
{"conformer": "2", "shape": "differs in other angles", "energy_above_the_lowest_ev": 0.149}
{"conformer": "3", "shape": "differs in other angles", "energy_above_the_lowest_ev": 0.200}

NC(=O)C/C(=N\O)[N+](=O)[O-]

{"conformer": "1", "shape": "H11-N1-C2-O3 -168°; N1-C2-C4-C5 53°; C2-C4-C5-N6 82°; C5-N6-O7-H15 -180°; C4-C5-N8-O9 -154°; hydrogen bond N1-H···O10 2.12 Å", "energy_above_the_lowest_ev": 0.000}
{"conformer": "2", "shape": "H11-N1-C2-O3 -9°; N1-C2-C4-C5 -153°; C2-C4-C5-N6 -117°; C5-N6-O7-H15 179°; C4-C5-N8-O9 -171°", "energy_above_the_lowest_ev": 0.025}
{"conformer": "3", "shape": "H11-N1-C2-O3 -6°; N1-C2-C4-C5 47°; C2-C4-C5-N6 -88°; C5-N6-O7-H15 -177°; C4-C5-N8-O9 -22°; hydrogen bond N1-H···O7 2.20 Å", "energy_above_the_lowest_ev": 0.057}

CCc1cc(-c2ccccc2)ccn1

{"conformer": "1", "shape": "C1-C2-C3-C4 -107°; C4-C5-C6-C7 38°", "energy_above_the_lowest_ev": 0.000}
{"conformer": "2", "shape": "C1-C2-C3-C4 -113°; C4-C5-C6-C7 -143°", "energy_above_the_lowest_ev": 0.001}
{"conformer": "3", "shape": "C1-C2-C3-C4 -99°; C4-C5-C6-C7 -36°", "energy_above_the_lowest_ev": 0.001}